**Reaction thermochemistry, computed (isolated molecules, 298.15 K, ±2 kJ/mol)**

reaction: type; heat of reaction (kJ/mol)
FC(Cl)Br + ClCl ⇌ FC(Cl)(Cl)Br + Cl: chlorination of a saturated carbon; -96
FC(Cl)Br + O ⇌ OC(F)Br + Cl: exchange of chlorine for hydroxyl; -33
FC(Cl)Br + Cl ⇌ FC(Cl)Cl + Br: exchange of bromine for chlorine; 2
FC(Cl)Br + N ⇌ NC(F)Cl + Br: exchange of bromine for amino; -38
O=[N+]([O-])c1cnncn1 + ClCl ⇌ O=[N+]([O-])c1ncnnc1Cl + Cl: chlorination of the aromatic ring; -100
O=[N+]([O-])c1cnncn1 + O[N+](=O)[O-] ⇌ O=[N+]([O-])c1ncnnc1[N+](=O)[O-] + O: nitration of the aromatic ring with nitric acid; -66
O=[N+]([O-])c1cnncn1 + 3 [H][H] ⇌ Nc1cnncn1 + 2 O: reduction of the nitro group with hydrogen; -528
O=[N+]([O-])c1cnncn1 + O[N+](=O)[O-] ⇌ O=[N+]([O-])c1cnnc([N+](=O)[O-])n1 + O: nitration of the aromatic ring with nitric acid; -75
CCC=CCl + ClCl ⇌ CC(Cl)C=CCl + Cl: chlorination of a saturated carbon; -125
CCC=CCl + BrBr ⇌ CCC(Br)C(Cl)Br: addition of bromine to the C=C bond; -106
CCC=CCl + O ⇌ CCC(O)CCl: addition of water to the C=C bond; -52
CCC=CCl + Br ⇌ CCCC(Cl)Br: addition of hydrogen bromide to the C=C bond; -60
N#CCC=CC(=O)CS + C ⇌ CCS + N#CCC=CC=O: exchange of groups with methane; 33
N#CCC=CC(=O)CS + [H][H] ⇌ N#CCCCC(=O)CS: hydrogenation of the C=C bond; -127
N#CCC=CC(=O)CS + Cl ⇌ N#CCCC(Cl)C(=O)CS: addition of hydrogen chloride to the C=C bond; -55
N#CCC=CC(=O)CS + O ⇌ NC(=O)CC=CC(=O)CS: addition of water to the C≡N bond; -82
N=C(CCl)OCF + [H][H] ⇌ NC(CCl)OCF: hydrogenation of the C=N bond; -76
N=C(CCl)OCF + C ⇌ CCCl + N=COCF: exchange of groups with methane; 27
N=C(CCl)OCF + ClCl ⇌ N=C(OCF)C(Cl)Cl + Cl: chlorination of a saturated carbon; -96
N=C(CCl)OCF + O ⇌ N=C(CO)OCF + Cl: exchange of chlorine for hydroxyl; 22
CC(=C=O)CCO ⇌ CC(=C=O)CC=O + [H][H]: loss of hydrogen from the alcohol; 77
CC(=C=O)CCO + ClCl ⇌ O=C=C(CCl)CCO + Cl: chlorination of a saturated carbon; -118
CC(=C=O)CCO + ClCl ⇌ CC(=C=O)CC(O)Cl + Cl: chlorination of a saturated carbon; -140
CC(=C=O)CCO + C ⇌ CC(C)=C=O + CCO: exchange of groups with methane; 15